Calculated effects of one substituent (isolated molecules, 298.15 K, from a machine-learned potential, ±0.5 kcal/mol):

**Bond dissociation enthalpy**

substituent	molecule	product	bond dissociation enthalpy (kcal/mol)
dimethylamino	COOCN(C)C	C[O] + CN(C)C[O]	38.2
acetyl	COOCC(C)=O	C[O] + CC(=O)C[O]	38.2
2-hydroxyethyl	COOCCCO	C[O] + [O]CCCO	38.7
nitro	COOC[N+](=O)[O-]	C[O] + [O]C[N+](=O)[O-]	39.9
ethynyl	C#CCOOC	C#CC[O] + C[O]	39.3

**Deprotonation enthalpy**

substituent	molecule	product	deprotonation enthalpy (kcal/mol)
nitro	NC(O)C(=O)OC[N+](=O)[O-]	N[C-](O)C(=O)OC[N+](=O)[O-]	356.8
aminomethyl	NCCOC(=O)C(N)O	NCCOC(=O)[C-](N)O	369.9
ethynyl	C#CCOC(=O)C(N)O	C#CCOC(=O)[C-](N)O	369.2
bromo	NC(O)C(=O)OCBr	N[C-](O)C(=O)OCBr	359.1
cyano	N#CCOC(=O)C(N)O	N#CCOC(=O)[C-](N)O	360.5

substituent	molecule	product	deprotonation enthalpy (kcal/mol)
methylthio	C#CCNC(=O)NCSC	C#CCNC(=O)[N-]CSC	350.3
trifluoromethyl	C#CCNC(=O)NCC(F)(F)F	C#CCNC(=O)[N-]CC(F)(F)F	345.0
vinyl	C#CCNC(=O)NCC=C	C#CCNC(=O)[N-]CC=C	354.3
carboxy	C#CCNC(=O)NCC(=O)O	C#CCNC(=O)[N-]CC(=O)O	337.2
acetoxy	C#CCNC(=O)NCOC(C)=O	C#CCNC(=O)[N-]COC(C)=O	350.5